Heats of reaction (calculated, gas phase, 298.15 K, ±0.6 kcal/mol)

reaction: type | ΔH (kcal/mol)
CS(=O)(=O)c1ccc(F)cn1 + ClCl (chlorine) = CS(=O)(=O)c1ncc(F)cc1Cl + Cl (hydrogen chloride): chlorination of the aromatic ring | -23.4
O=CBr + OO (hydrogen peroxide) = O=C(O)Br + O (water): oxidation of the C(=O)-H group with hydrogen peroxide | -80.5
C=CC1CCC(CO)C1 + Br (hydrogen bromide) = OCC1CCC(CCBr)C1: addition of hydrogen bromide to the C=C bond | -16.9